Distorted molecules: computed forces (eV/Å, ±0.009) and positions (Å); atoms in the order of the SMILES, hydrogens last

## N[C@@H](O)CCC(=O)O

Energy above the relaxed shape: 0.291 eV

N1: force (-1.750, -1.208, 1.594); at (-0.070, -2.553, 0.426)
C2: force (0.665, -0.002, -0.053); at (-0.525, -1.198, 0.494)
O3: force (-1.566, -0.465, 0.780); at (-0.042, -0.461, 1.602)
C4: force (-3.679, 0.225, -0.793); at (-0.123, -0.523, -0.795)
C5: force (-0.727, 0.072, 0.204); at (-0.455, 0.966, -0.818)
C6: force (1.628, -0.094, -0.205); at (0.568, 1.812, -0.136)
O7: force (-1.470, 0.753, -0.161); at (1.662, 1.413, 0.255)
O8: force (0.725, 0.101, 0.796); at (0.200, 3.111, -0.123)
H9: force (1.568, 0.112, -0.298); at (0.898, -2.629, 0.297)
H10: force (0.136, 0.736, -1.186); at (-0.275, -3.060, 1.319)
H11: force (-0.063, 0.245, 0.219); at (-1.607, -1.242, 0.581)
H12: force (1.192, 0.365, -0.407); at (0.818, -0.128, 1.424)
H13: force (2.331, -0.465, -0.608); at (0.885, -0.650, -0.949)
H14: force (1.076, 0.515, 0.686); at (-0.746, -1.027, -1.597)
H15: force (0.147, -0.103, 0.227); at (-0.566, 1.350, -1.841)
H16: force (0.321, -0.226, -0.240); at (-1.417, 1.187, -0.319)
H17: force (-0.537, -0.562, -0.552); at (0.885, 3.614, 0.376)

## COc1ccc(C=O)[nH]1

Energy above the relaxed shape: 0.218 eV

C1: force (-0.558, -0.417, -1.669); at (0.818, -2.436, 1.249)
O2: force (-0.243, 0.302, 0.337); at (0.004, -1.305, 1.446)
C3: force (0.814, -0.575, 0.030); at (0.015, -0.429, 0.436)
C4: force (-1.000, 1.413, -0.741); at (0.698, -0.431, -0.764)
C5: force (0.976, -1.234, -0.457); at (0.270, 0.783, -1.438)
C6: force (0.071, -1.607, 2.154); at (-0.590, 1.462, -0.628)
C7: force (0.729, 0.607, -1.274); at (-1.246, 2.709, -0.713)
O8: force (-0.628, 0.283, 0.636); at (-1.923, 3.209, 0.151)
N9: force (-1.701, 1.716, 0.489); at (-0.692, 0.687, 0.559)
H10: force (-0.193, -0.477, 1.107); at (0.743, -3.058, 2.094)
H11: force (0.370, 0.403, 0.460); at (0.441, -3.018, 0.375)
H12: force (0.528, 0.220, -0.142); at (1.844, -2.163, 1.093)
H13: force (0.404, -0.352, -0.190); at (1.296, -1.209, -1.161)
H14: force (-0.045, -0.036, 0.247); at (0.571, 1.089, -2.433)
H15: force (-0.349, 0.118, 0.167); at (-1.003, 3.225, -1.668)
H16: force (0.825, -0.365, -1.153); at (-1.286, 0.952, 1.371)

## C#CC[C@H]1C=C[C@@H](C#N)C=C1

Energy above the relaxed shape: 7.108 eV

C1: force (-4.931, -0.044, 0.772); at (-2.965, -2.538, -0.394)
C2: force (2.487, 0.103, -1.475); at (-1.859, -2.145, -0.154)
C3: force (-5.302, -2.852, 16.683); at (-0.446, -1.801, -0.462)
C4: force (-9.410, 3.699, 3.274); at (0.051, -0.769, 0.458)
C5: force (-0.767, -1.528, 0.801); at (1.390, -0.378, 0.473)
C6: force (-0.681, 0.385, -1.466); at (1.894, 0.814, 0.497)
C7: force (-4.782, 1.199, 3.419); at (1.216, 2.053, 0.132)
C8: force (3.016, 1.105, -3.532); at (1.441, 2.649, -1.118)
N9: force (-1.181, -0.436, 1.699); at (1.866, 3.021, -2.151)
C10: force (2.093, -10.406, 2.476); at (-0.390, 1.804, 0.026)
C11: force (14.063, 5.406, -0.147); at (-1.077, 0.446, 0.235)
H12: force (2.973, -0.243, -0.403); at (-4.126, -2.575, -0.301)
H13: force (3.206, 3.949, -17.511); at (-0.271, -1.616, -1.260)
H14: force (2.323, -4.622, 0.571); at (0.164, -2.491, -0.108)
H15: force (2.140, 0.272, -2.489); at (-0.449, -1.072, 1.584)
H16: force (2.012, -0.594, 0.082); at (1.893, -1.273, 0.698)
H17: force (3.758, 0.859, 0.342); at (2.893, 0.740, 0.482)
H18: force (-0.196, -1.086, -1.714); at (1.362, 2.826, 1.004)
H19: force (-4.081, 5.782, -0.999); at (-1.091, 2.435, -0.076)
H20: force (-6.739, -0.946, -0.385); at (-2.015, 0.318, 0.179)

## CC(C)(C)C#CCc1ccc(F)cc1

Energy above the relaxed shape: 3.184 eV

C1: force (-1.574, -0.684, 1.359); at (-3.250, -1.316, -0.188)
C2: force (2.489, -0.449, 2.443); at (-2.102, -1.299, 0.722)
C3: force (-2.473, -0.877, 0.509); at (-2.170, -0.158, 1.765)
C4: force (7.283, 2.764, -4.524); at (-2.052, -2.719, 1.543)
C5: force (-10.990, -1.785, 6.065); at (-0.821, -1.096, -0.019)
C6: force (11.400, 1.417, -7.040); at (0.153, -0.993, -0.556)
C7: force (-4.625, 4.951, -0.547); at (1.419, -0.764, -1.366)
C8: force (4.822, -5.082, 2.343); at (1.953, 0.685, -1.062)
C9: force (-4.704, 7.772, -2.132); at (3.261, 0.715, -0.410)
C10: force (-1.115, -6.185, -0.697); at (3.857, 2.020, -0.121)
C11: force (-3.121, 6.323, -0.948); at (3.124, 3.026, -0.476)
F12: force (-0.573, -1.030, -0.466); at (3.663, 4.291, -0.174)
C13: force (2.716, -0.460, 0.849); at (1.804, 3.064, -1.085)
C14: force (-1.761, 3.138, -0.738); at (1.326, 1.799, -1.364)
H15: force (-0.375, 1.407, -0.712); at (-3.324, -0.419, -0.722)
H16: force (0.750, 0.346, -0.709); at (-4.188, -1.540, 0.392)
H17: force (-0.174, -1.263, -1.244); at (-3.066, -2.087, -0.869)
H18: force (-0.492, 0.244, -0.115); at (-1.279, -0.167, 2.406)
H19: force (1.867, 0.329, -0.436); at (-3.161, -0.359, 2.352)
H20: force (0.579, -0.022, 0.012); at (-2.380, 0.804, 1.289)
H21: force (-0.593, -0.635, -0.046); at (-1.850, -3.451, 0.778)
H22: force (-0.806, 0.305, -0.282); at (-1.135, -2.756, 2.181)
H23: force (-5.834, -0.944, 3.567); at (-2.844, -2.787, 2.061)
H24: force (-0.062, -0.363, 0.627); at (1.207, -0.781, -2.454)
H25: force (3.442, -3.231, 1.035); at (2.078, -1.446, -1.119)
H26: force (3.368, -5.782, 1.337); at (3.746, -0.081, -0.237)
H27: force (1.649, 0.451, 0.847); at (4.815, 2.058, 0.259)
H28: force (0.328, -0.617, 0.317); at (1.324, 4.008, -1.372)
H29: force (-1.421, -0.036, -0.675); at (0.402, 1.716, -1.847)

## CO[C@@H](O)/C=C\C(=O)B(O)O

Energy above the relaxed shape: 7.503 eV

C1: force (-5.534, 22.285, -8.340); at (-3.163, 1.509, 0.856)
O2: force (14.127, -20.474, 5.148); at (-2.526, 0.615, 0.958)
C3: force (4.261, 1.417, -2.033); at (-1.167, 0.627, 0.756)
O4: force (-1.746, -2.164, 1.771); at (-0.431, 1.492, 1.685)
C5: force (0.810, -0.870, 2.355); at (-0.543, -0.763, 0.689)
C6: force (0.509, 3.396, -2.394); at (0.643, -1.279, 0.203)
C7: force (-8.025, 5.109, 2.935); at (1.639, -0.560, -0.876)
O8: force (3.326, -4.634, -0.163); at (1.198, 0.677, -1.119)
B9: force (2.129, 0.343, -1.474); at (2.687, -1.372, -1.586)
O10: force (-2.918, 2.083, 1.403); at (3.431, -0.662, -2.556)
O11: force (-1.339, 2.518, -0.191); at (2.872, -2.681, -1.156)
H12: force (-1.363, 0.966, 1.836); at (-2.943, 1.697, -0.553)
H13: force (-6.260, -0.787, 0.686); at (-4.121, 1.456, 0.853)
H14: force (-0.412, -2.287, 0.472); at (-2.822, 2.626, 1.110)
H15: force (-1.975, 0.141, 0.209); at (-0.733, 1.094, -0.176)
H16: force (0.528, 0.939, -1.760); at (-0.600, 1.088, 2.600)
H17: force (0.022, -0.844, -0.601); at (-0.977, -1.290, 1.549)
H18: force (-0.404, -1.780, 1.183); at (1.098, -2.205, 0.348)
H19: force (2.002, -3.734, -0.023); at (2.926, 0.327, -2.556)
H20: force (2.259, -1.624, -1.018); at (3.662, -2.845, -1.603)

## CP(C)CSSC[Si](C)(C)C

Energy above the relaxed shape: 0.382 eV

C1: force (-0.587, -0.569, -1.089); at (-2.569, -2.155, 1.551)
P2: force (-0.417, -0.906, -0.149); at (-2.476, -0.456, 0.794)
C3: force (0.300, -0.853, -0.508); at (-4.273, -0.027, 0.847)
C4: force (-0.203, -0.221, 1.069); at (-1.958, 0.457, 2.277)
S5: force (0.029, 0.329, -0.329); at (-0.248, 0.157, 2.821)
S6: force (-0.129, -1.259, -0.509); at (0.846, 1.114, 1.366)
C7: force (2.256, 0.946, 1.144); at (1.103, -0.241, 0.084)
Si8: force (-0.217, -0.640, 0.348); at (2.245, 0.458, -1.296)
C9: force (0.590, 1.471, -0.750); at (2.300, -0.903, -2.588)
C10: force (0.102, -1.395, 1.750); at (3.960, 0.835, -0.633)
C11: force (-0.124, 0.568, -0.003); at (1.465, 1.987, -1.977)
H12: force (0.487, 1.030, 0.877); at (-2.989, -2.903, 0.801)
H13: force (0.334, -0.069, -0.141); at (-3.227, -2.147, 2.432)
H14: force (-0.138, 0.025, 0.184); at (-1.557, -2.486, 1.792)
H15: force (-0.068, -0.075, 0.534); at (-4.730, -0.190, 1.808)
H16: force (0.193, 0.252, 0.120); at (-4.810, -0.648, 0.115)
H17: force (-0.217, 0.771, -0.258); at (-4.373, 0.999, 0.575)
H18: force (0.105, 0.452, -0.007); at (-2.110, 1.510, 2.104)
H19: force (0.281, 0.081, -0.461); at (-2.577, 0.178, 3.161)
H20: force (-0.526, 0.658, -0.258); at (1.624, -1.101, 0.573)
H21: force (-1.250, -0.337, -0.403); at (0.176, -0.536, -0.317)
H22: force (0.223, -0.967, 0.430); at (2.723, -1.790, -2.189)
H23: force (-0.549, -0.163, 0.451); at (2.973, -0.595, -3.424)
H24: force (-0.165, -0.164, -0.107); at (1.311, -1.088, -2.987)
H25: force (0.010, -0.398, -0.498); at (3.902, 1.553, 0.214)
H26: force (0.344, 0.157, -0.472); at (4.621, 1.248, -1.370)
H27: force (-0.771, 1.551, -0.778); at (4.448, -0.128, -0.200)
H28: force (0.136, -0.128, -0.603); at (2.062, 2.381, -2.787)
H29: force (0.320, 0.095, 0.175); at (0.435, 1.833, -2.331)
H30: force (-0.349, -0.246, 0.241); at (1.500, 2.818, -1.267)

## C=CC/C=C/C(=O)OCN(C)C

Energy above the relaxed shape: 11.706 eV

C1: force (-2.079, -0.487, -1.231); at (1.846, 3.940, 2.090)
C2: force (0.643, 3.236, -2.651); at (0.647, 3.211, 2.069)
C3: force (3.966, -1.510, -1.566); at (-0.398, 3.524, 0.870)
C4: force (-3.968, 6.169, 0.637); at (-0.528, 2.197, -0.047)
C5: force (-3.809, -1.318, -3.968); at (0.305, 1.184, -0.017)
C6: force (-4.889, -1.797, -5.006); at (-0.101, 0.138, -0.982)
O7: force (6.826, -0.773, 5.398); at (-1.290, 0.258, -1.986)
O8: force (1.139, 2.158, 1.929); at (0.605, -1.004, -0.869)
C9: force (-11.387, 4.612, -0.654); at (0.552, -2.195, -1.703)
N10: force (8.567, -2.831, 0.635); at (-0.415, -3.134, -1.157)
C11: force (-8.169, 9.549, 0.247); at (0.509, -3.797, 0.180)
C12: force (5.785, -5.716, 20.674); at (-1.687, -2.773, -0.965)
H13: force (0.046, -3.288, 3.431); at (1.973, 4.899, 1.153)
H14: force (-0.343, 1.460, -1.405); at (2.556, 3.540, 2.888)
H15: force (0.343, 0.345, -0.200); at (0.367, 2.412, 2.763)
H16: force (-0.456, -1.931, 2.127); at (-0.010, 4.368, 0.074)
H17: force (-1.422, 0.082, 0.690); at (-1.336, 3.889, 1.159)
H18: force (3.490, -2.268, 1.375); at (-1.575, 2.518, -0.724)
H19: force (2.646, -0.354, 2.125); at (1.052, 1.000, 0.625)
H20: force (5.783, -2.204, -1.035); at (1.428, -2.443, -1.999)
H21: force (0.878, -1.742, -0.013); at (-0.017, -1.616, -2.524)
H22: force (7.663, -1.449, -2.490); at (1.397, -3.996, -0.019)
H23: force (0.397, -1.920, -1.837); at (0.410, -2.927, 1.008)
H24: force (-3.239, -4.803, 1.817); at (-0.018, -4.542, 0.480)
H25: force (-9.456, 6.852, -14.658); at (-2.128, -2.496, -1.617)
H26: force (-0.305, -1.833, -3.133); at (-1.732, -1.880, 0.174)
H27: force (1.353, 1.761, -1.238); at (-2.295, -3.670, -0.453)

## C=CCCN(C)C(=O)CC(F)(F)F

Energy above the relaxed shape: 1.867 eV

C1: force (4.109, -1.914, -4.169); at (-1.761, 1.248, -1.570)
C2: force (-1.609, 1.627, 0.228); at (-0.453, 1.601, -1.372)
C3: force (2.669, -3.620, -1.302); at (-0.077, 2.359, -0.085)
C4: force (-4.787, 0.252, -0.283); at (1.134, 1.573, 0.598)
N5: force (-1.975, -1.724, 2.627); at (0.784, 0.220, 0.772)
C6: force (-1.127, 1.801, 0.936); at (-0.171, -0.091, 1.808)
C7: force (1.813, -0.913, -2.627); at (1.207, -0.733, -0.023)
O8: force (-0.168, -0.755, 0.099); at (1.964, -0.426, -0.951)
C9: force (-0.179, 0.513, -3.610); at (0.817, -2.225, 0.150)
C10: force (5.610, -0.486, -1.651); at (-0.550, -2.586, -0.527)
F11: force (-0.848, -1.143, 0.992); at (-0.711, -3.893, -0.512)
F12: force (-0.607, 0.835, -0.573); at (-0.416, -2.326, -1.834)
F13: force (-3.202, 1.271, 1.154); at (-1.511, -1.954, -0.029)
H14: force (-0.446, 1.550, 2.626); at (-1.907, 0.638, -2.592)
H15: force (-1.974, 0.017, 1.435); at (-2.390, 1.265, -0.763)
H16: force (-0.514, -0.297, 0.763); at (0.287, 1.593, -2.197)
H17: force (-1.998, 0.160, 1.257); at (-0.834, 2.399, 0.610)
H18: force (0.542, 2.247, -0.603); at (0.305, 3.298, -0.272)
H19: force (0.644, 1.187, 2.202); at (1.305, 1.957, 1.534)
H20: force (3.777, 0.411, -2.648); at (1.928, 1.577, 0.017)
H21: force (0.132, -0.138, -0.550); at (-1.204, 0.196, 1.570)
H22: force (0.417, -0.636, -0.029); at (-0.228, -1.106, 2.128)
H23: force (0.487, -0.302, -0.110); at (0.001, 0.540, 2.693)
H24: force (-0.647, 0.984, 0.425); at (1.578, -2.871, -0.365)
H25: force (-0.117, -0.925, 3.413); at (0.740, -2.530, 1.105)